Calculated isomers (isolated molecules, 298.15 K)

C18H35N (±0.3 kcal/mol)

| isomer | enthalpy above the lowest of these (kcal/mol) |
| --- | --- |
| C[C@H](CC(C)(C)C)[C@H]1CCCC[C@@H]2NCCCC[C@H]12 | 2.2 |
| C[C@H](CC(C)(C)C)[C@H]1CCCC[C@H]2NCCCC[C@@H]12 | 2.8 |
| C[C@H](CC(C)(C)C)[C@H]1CCCC[C@H]2NCCCC[C@H]12 | 1.0 |
| C[C@H](CC(C)(C)C)[C@H]1CCCC[C@@H]2NCCCC[C@@H]12 | 0.0 |

C11H12FNO2 (±0.2 kcal/mol)

| isomer | enthalpy above the lowest of these (kcal/mol) |
| --- | --- |
| Nc1ccc(CC(=O)/C=C(/O)CF)cc1 | 7.1 |
| Nc1ccc(CC(=O)/C=C(\O)CF)cc1 | 0.0 |

C14H13NO (±0.3 kcal/mol)

| isomer | enthalpy above the lowest of these (kcal/mol) |
| --- | --- |
| C=C/C=C(/CC#N)C(=O)Cc1ccccc1 | 2.6 |
| C=C/C=C(\CC#N)C(=O)Cc1ccccc1 | 0.0 |

C16H26N6O (±0.3 kcal/mol)

| isomer | enthalpy above the lowest of these (kcal/mol) |
| --- | --- |
| CN/C(=N\O)[C@]12CNCC[C@H]1CCC[C@H](Cc1cnccn1)N2 | 4.0 |
| CN/C(=N/O)[C@]12CNCC[C@H]1CCC[C@@H](Cc1cnccn1)N2 | 8.3 |
| CN/C(=N/O)[C@]12CNCC[C@H]1CCC[C@H](Cc1cnccn1)N2 | 0.8 |
| CN/C(=N\O)[C@]12CNCC[C@H]1CCC[C@@H](Cc1cnccn1)N2 | 0.0 |

C14H18O (±0.2 kcal/mol)

| isomer | enthalpy above the lowest of these (kcal/mol) |
| --- | --- |
| OC[C@H]1CCC=C[C@@H]1Cc1ccccc1 | 0.0 |
| OC[C@H]1CCC=C[C@H]1Cc1ccccc1 | 0.5 |

C9H12ClOP (±0.5 kcal/mol)

| isomer | enthalpy above the lowest of these (kcal/mol) |
| --- | --- |
| COc1ccc(C[P@H]CCl)cc1 | 6.2 |
| OCC[P@H]Cc1ccc(Cl)cc1 | 0.0 |

C13H18S (±0.6 kcal/mol)

| isomer | enthalpy above the lowest of these (kcal/mol) |
| --- | --- |
| CSC/C=C/c1cccc(C(C)C)c1 | 17.1 |
| CS[C@H]1CCC[C@@H]1Cc1ccccc1 | 7.5 |
| CSc1cccc(CCC2CCC2)c1 | 26.9 |
| Cc1ccc(CSCC2CCC2)cc1 | 25.8 |
| CC(C)[C@H]1C=CCC[C@@H]1c1cccs1 | 17.6 |
| CS[C@@H]1CC[C@@H](c2ccccc2)CC1 | 3.1 |
| S[C@H]1CCC[C@@H](Cc2ccccc2)C1 | 0.0 |
| CS[C@H]1CC[C@@H](Cc2ccccc2)C1 | 8.1 |

C6H6OS (±0.4 kcal/mol)

| isomer | enthalpy above the lowest of these (kcal/mol) |
| --- | --- |
| C=Cc1ccc(O)s1 | 0.9 |
| C=Cc1ccc(S)o1 | 6.4 |
| O=C1C=CC=C[C@H]1S | 0.0 |